Computed enthalpies of homolysis of CN(C)C=[O+][O-] (isolated molecules, 298.15 K, some bonds left out, ±1.8 kJ/mol)

bond: radicals formed; enthalpy of homolysis (kJ/mol)
C-H: CN(C)[C]=[O+][O-] + [H] (hydrogen atom); 398.4
C-H: [CH2]N(C)C=[O+][O-] + [H] (hydrogen atom); 397.5
C-N: [CH3] (methyl radical) + C[N]C=[O+][O-]; 221.9